# Reaction energies, calculated (isolated molecules, 298.15 K, ±0.5 kcal/mol)

{"reaction": "C=CC(=O)CCC ⇌ C=CC(=O)C1CC1 + hydrogen ([H][H])", "type": "reverse of the opening of the three-membered ring with hydrogen", "delta_h_kcal_per_mol": 34.2, "delta_g_kcal_per_mol": 26.5}